Calculated positions (Å), a relaxed molecule. Atoms in the order of the SMILES, hydrogens last

atom	x (Å)	y (Å)	z (Å)
C1	1.60	3.57	0.08
O2	1.61	2.34	0.78
C3	0.99	1.28	0.06
C4	1.36	0.00	0.78
C5	0.73	-1.21	0.10
C6	-0.80	-1.06	0.01
C7	-1.37	-2.29	-0.68
C8	-1.64	-3.49	0.19
O9	-1.58	-2.30	-1.87
C10	-1.15	0.23	-0.71
C11	-0.52	1.44	-0.03
H12	2.23	4.25	0.65
H13	2.02	3.45	-0.92
H14	0.60	3.99	0.01
H15	1.40	1.26	-0.96
H16	1.01	0.08	1.81
H17	2.45	-0.10	0.80
H18	1.12	-1.32	-0.91
H19	1.00	-2.12	0.65
H20	-1.19	-1.04	1.03
H21	-0.81	-3.67	0.87
H22	-1.82	-4.36	-0.43
H23	-2.52	-3.29	0.80
H24	-0.80	0.15	-1.74
H25	-2.24	0.34	-0.76
H26	-0.91	1.54	0.99
H27	-0.79	2.34	-0.57

SMILES: CO[C@H]1CC[C@H](C(C)=O)CC1